Isomers of C13H13NO, calculated (gas phase, 298.15 K, machine-learned potential, ±0.7 kcal/mol)

isomer: enthalpy above the lowest of these (kcal/mol)
- C#CC[C@](O)(C#N)CCc1ccccc1: 0.0
- C#CC(=C)CO/C=C\c1ccc(N)cc1: 24.0